Enthalpies of isomers, calculated (isolated molecules, 298.15 K)

C11H17N5 (±0.03 eV)

| isomer | enthalpy above the lowest of these (eV) |
| --- | --- |
| c1c(CN[C@@H]2CCN2)nnc2c1CCNC2 | 0.911 |
| C(=N\[C@@H]1CCCNC1)/c1n[nH]c2c1CCN2 | 0.286 |
| CN(Nc1ccc2n[nH]cc2n1)C(C)(C)C | 0.104 |
| C(=N\[C@@H]1C[C@@H]2CCCC[C@@H]2N1)/c1c[nH]nn1 | 0.007 |
| CN(C)c1cc[nH]c1CCCc1cnn[nH]1 | 0.000 |

C4H4F4O2 (±0.009 eV)

| isomer | enthalpy above the lowest of these (eV) |
| --- | --- |
| FC[C@@H]1O[C@@H]1OC(F)(F)F | 0.023 |
| FC[C@@H]1O[C@H]1OC(F)(F)F | 0.000 |

C11H13ClO4 (±0.011 eV)

| isomer | enthalpy above the lowest of these (eV) |
| --- | --- |
| CC(=O)OC[C@@H](O)[C@H](O)c1ccc(Cl)cc1 | 0.003 |
| CC(=O)OC[C@@H](O)[C@@H](O)c1ccc(Cl)cc1 | 0.000 |

C5H11NO2 (±0.016 eV)

| isomer | enthalpy above the lowest of these (eV) |
| --- | --- |
| COCC[C@@H](C)N=O | 3.264 |
| C/C(CCCO)=N/O | 2.008 |
| N[C@@H](O)/C=C\CCO | 1.268 |
| COCC(=O)N(C)C | 1.130 |
| C=C(C)C(O)(O)CN | 0.786 |
| CC(=O)[C@@H](CN)CO | 0.611 |
| CC(=O)OCN(C)C | 0.602 |
| CN(C)C(=O)CCO | 0.479 |
| COC(=O)C[C@@H](C)N | 0.228 |
| CCN[C@@H](C)C(=O)O | 0.087 |
| CCCC(=O)NCO | 0.033 |
| CCCNC(=O)OC | 0.000 |

C8H15NO2 (±0.009 eV)

| isomer | enthalpy above the lowest of these (eV) |
| --- | --- |
| C/N=C(\CCC(=O)O)C(C)C | 0.095 |
| C/N=C(/CCC(=O)O)C(C)C | 0.000 |

C9H15ClN4O3 (±0.012 eV)

| isomer | enthalpy above the lowest of these (eV) |
| --- | --- |
| C#C[C@@]1(NC)C[C@@H]([N+](=O)[O-])[C@@]1(NN)OCCCl | 0.062 |
| C#C[C@@]1(NC)C[C@H]([N+](=O)[O-])[C@@]1(NN)OCCCl | 0.033 |
| C#C[C@@]1(NC)C[C@@H]([N+](=O)[O-])[C@]1(NN)OCCCl | 0.011 |
| C#C[C@@]1(NC)C[C@H]([N+](=O)[O-])[C@]1(NN)OCCCl | 0.000 |

C9H8F2N4O4S (±0.04 eV)

| isomer | enthalpy above the lowest of these (eV) |
| --- | --- |
| CS(=O)(=O)c1n[nH]cc1/N=C(\c1cnc(O)o1)C(F)F | 1.033 |
| C=C(S)CC(=O)n1nnc(C(F)F)c1C(=O)OC(N)=O | 0.000 |

C12H19O2P (±0.011 eV)

| isomer | enthalpy above the lowest of these (eV) |
| --- | --- |
| CP(C)[C@@H](O)[C@H](O)CCc1ccccc1 | 0.008 |
| CP(C)[C@@H](O)[C@@H](O)CCc1ccccc1 | 0.000 |